Conformers (computed, isolated molecules, atoms numbered as in the SMILES, hydrogens last, ±0.1 kcal/mol):

**CN(/C=C/[SiH3])CBr**

{"conformer": "1", "shape": "C1-N2-C3-C4 9°; C1-N2-C6-Br7 70°", "relative_energy_kcal_per_mol": 0.00}
{"conformer": "2", "shape": "C1-N2-C3-C4 -152°; C1-N2-C6-Br7 74°", "relative_energy_kcal_per_mol": 0.68}

**CN(/C=C/[SiH3])CC(C)(C)C**

{"conformer": "1", "shape": "C1-N2-C3-C4 4°; C1-N2-C6-C7 -88°; N2-C6-C7-C8 61°", "relative_energy_kcal_per_mol": 0.00}
{"conformer": "2", "shape": "C1-N2-C3-C4 3°; C1-N2-C6-C7 -87°; N2-C6-C7-C8 -180°", "relative_energy_kcal_per_mol": 0.00}
{"conformer": "3", "shape": "C1-N2-C3-C4 -164°; C1-N2-C6-C7 -104°; N2-C6-C7-C8 177°", "relative_energy_kcal_per_mol": 1.07}

**CN(/C=C\[SiH3])CC(C)(C)C**

{"conformer": "1", "shape": "C1-N2-C3-C4 -10°; C1-N2-C6-C7 90°; N2-C6-C7-C8 -60°", "relative_energy_kcal_per_mol": 0.00}
{"conformer": "2", "shape": "C1-N2-C3-C4 -12°; C1-N2-C6-C7 90°; N2-C6-C7-C8 -178°", "relative_energy_kcal_per_mol": 0.03}
{"conformer": "3", "shape": "C1-N2-C3-C4 166°; C1-N2-C6-C7 87°; N2-C6-C7-C8 55°", "relative_energy_kcal_per_mol": 2.62}

**CN(/C=C/[SiH3])CCO**

{"conformer": "1", "shape": "C1-N2-C3-C4 9°; C1-N2-C6-C7 -79°; N2-C6-C7-O8 -58°; C6-C7-O8-H21 47°", "relative_energy_kcal_per_mol": 0.00}
{"conformer": "2", "shape": "C1-N2-C3-C4 157°; C1-N2-C6-C7 126°; N2-C6-C7-O8 -58°; C6-C7-O8-H21 58°", "relative_energy_kcal_per_mol": 0.89}
{"conformer": "3", "shape": "C1-N2-C3-C4 -11°; C1-N2-C6-C7 140°; N2-C6-C7-O8 -58°; C6-C7-O8-H21 50°", "relative_energy_kcal_per_mol": 0.96}
{"conformer": "4", "shape": "C1-N2-C3-C4 6°; C1-N2-C6-C7 72°; N2-C6-C7-O8 -179°; C6-C7-O8-H21 -179°", "relative_energy_kcal_per_mol": 1.65}

**CN(/C=C/[SiH3])CF**

{"conformer": "1", "shape": "C1-N2-C3-C4 8°; C1-N2-C6-F7 72°", "relative_energy_kcal_per_mol": 0.00}
{"conformer": "2", "shape": "C1-N2-C3-C4 -151°; C1-N2-C6-F7 75°", "relative_energy_kcal_per_mol": 1.87}

**CN(/C=C/[SiH3])Cc1ccc(C(F)(F)F)cc1**

{"conformer": "1", "shape": "C1-N2-C3-C4 -6°; C1-N2-C6-C7 -60°; N2-C6-C7-C8 132°; C9-C10-C11-F12 24°", "relative_energy_kcal_per_mol": 0.00}
{"conformer": "2", "shape": "C1-N2-C3-C4 -6°; C1-N2-C6-C7 -60°; N2-C6-C7-C8 131°; C9-C10-C11-F12 83°", "relative_energy_kcal_per_mol": 0.04}
{"conformer": "3", "shape": "C1-N2-C3-C4 -9°; C1-N2-C6-C7 67°; N2-C6-C7-C8 45°; C9-C10-C11-F12 57°", "relative_energy_kcal_per_mol": 0.20}
{"conformer": "4", "shape": "C1-N2-C3-C4 -9°; C1-N2-C6-C7 68°; N2-C6-C7-C8 41°; C9-C10-C11-F12 97°", "relative_energy_kcal_per_mol": 0.23}
{"conformer": "5", "shape": "C1-N2-C3-C4 154°; C1-N2-C6-C7 141°; N2-C6-C7-C8 -25°; C9-C10-C11-F12 24°", "relative_energy_kcal_per_mol": 0.98}